Calculated conformers (isolated molecules, atoms numbered as in the SMILES, hydrogens last, ±0.4 kJ/mol)

CC#C[C@@H](O)/C=C/C(=O)[SiH3]

conformer  shape                                                   ΔE (kJ/mol)
1          C3-C4-O5-H15 53°; C3-C4-C6-C7 2°; C6-C7-C8-O9 178°      0.00
2          C3-C4-O5-H15 43°; C3-C4-C6-C7 -126°; C6-C7-C8-O9 -178°  0.62
3          C3-C4-O5-H15 43°; C3-C4-C6-C7 -126°; C6-C7-C8-O9 -178°  0.66
4          C3-C4-O5-H15 -48°; C3-C4-C6-C7 13°; C6-C7-C8-O9 180°    2.45
5          C3-C4-O5-H15 -48°; C3-C4-C6-C7 13°; C6-C7-C8-O9 -178°   2.55

c1cc2c(cn1)CCNCCC2

conformer  shape                    ΔE (kJ/mol)
1          differs in other angles  0.00
2          differs in other angles  12.80
3          differs in other angles  21.72

SCOc1cccc(C2CC2)c1

conformer  shape                                                                     ΔE (kJ/mol)
1          H13-S1-C2-O3 72°; S1-C2-O3-C4 74°; C2-O3-C4-C5 -180°; C7-C8-C9-C10 54°    0.00
2          H13-S1-C2-O3 73°; S1-C2-O3-C4 74°; C2-O3-C4-C5 -180°; C7-C8-C9-C10 -128°  0.75
3          H13-S1-C2-O3 -77°; S1-C2-O3-C4 78°; C2-O3-C4-C5 -174°; C7-C8-C9-C10 50°   1.11
4          H13-S1-C2-O3 73°; S1-C2-O3-C4 75°; C2-O3-C4-C5 0°; C7-C8-C9-C10 128°      1.20
5          H13-S1-C2-O3 -71°; S1-C2-O3-C4 -180°; C2-O3-C4-C5 4°; C7-C8-C9-C10 36°    1.37

Clc1ccc([C@@H]2N[C@@H]2C2CCC2)cc1

conformer  shape                                ΔE (kJ/mol)
1          C4-C5-C6-N7 174°; N7-C8-C9-C10 94°   0.00
2          C4-C5-C6-N7 154°; N7-C8-C9-C10 -25°  2.13
3          C4-C5-C6-N7 -5°; N7-C8-C9-C10 91°    3.95
4          C4-C5-C6-N7 -31°; N7-C8-C9-C10 86°   9.41
5          C4-C5-C6-N7 146°; N7-C8-C9-C10 -13°  9.43

Clc1ccc([C@@H]2N[C@H]2C2CCC2)cc1

conformer  shape                                 ΔE (kJ/mol)
1          C4-C5-C6-N7 14°; N7-C8-C9-C10 -89°    0.00
2          C4-C5-C6-N7 -167°; N7-C8-C9-C10 144°  1.69
3          C4-C5-C6-N7 -168°; N7-C8-C9-C10 53°   3.04
4          C4-C5-C6-N7 -61°; N7-C8-C9-C10 -66°   5.70
5          C4-C5-C6-N7 122°; N7-C8-C9-C10 -75°   10.24

C#CCCC(=O)SCCC=C

conformer  shape                                                                                       ΔE (kJ/mol)
1          C2-C3-C4-C5 -180°; C3-C4-C5-O6 2°; C4-C5-S7-C8 -179°; C5-S7-C8-C9 80°; S7-C8-C9-C10 -178°   0.00
2          C2-C3-C4-C5 176°; C3-C4-C5-O6 -25°; C4-C5-S7-C8 175°; C5-S7-C8-C9 -78°; S7-C8-C9-C10 -177°  0.54
3          C2-C3-C4-C5 -178°; C3-C4-C5-O6 1°; C4-C5-S7-C8 -178°; C5-S7-C8-C9 79°; S7-C8-C9-C10 177°    0.68
4          C2-C3-C4-C5 -68°; C3-C4-C5-O6 -43°; C4-C5-S7-C8 176°; C5-S7-C8-C9 -80°; S7-C8-C9-C10 177°   0.77
5          C2-C3-C4-C5 -69°; C3-C4-C5-O6 -42°; C4-C5-S7-C8 176°; C5-S7-C8-C9 -79°; S7-C8-C9-C10 -177°  1.51